Computed enthalpies of isomers (gas phase, 298.15 K, machine-learned potential, ±0.2 kcal/mol)

C9H13FN4O4S

isomer	relative enthalpy (kcal/mol)
C/C=C/N1[C@@H](C#N)N[C@H](S(N)(=O)=O)[C@H](F)[C@H]1C(=O)O	0.0
C/C=C\N1[C@H](C#N)N[C@H](S(N)(=O)=O)[C@H](F)[C@H]1C(=O)O	0.9
C/C=C/N1[C@H](C#N)N[C@H](S(N)(=O)=O)[C@@H](F)[C@H]1C(=O)O	1.0
C/C=C\N1[C@H](C#N)N[C@@H](S(N)(=O)=O)[C@@H](F)[C@H]1C(=O)O	1.1

C7H12O2

isomer	relative enthalpy (kcal/mol)
CC[C@H](O)/C=C/C(C)=O	0.0
CC[C@H](O)/C=C\C(C)=O	0.1